# Reaction thermochemistry, calculated (isolated molecules, 298.15 K, ±0.04 eV)

reaction	type	ΔH (eV)
CP(C)N1CC1CF + chlorine, ClCl ⇌ CP(C)N1C(Cl)C1CF + hydrogen chloride, Cl	chlorination of a saturated carbon	-1.258
CP(C)N1CC1CF + methane, C ⇌ CC1CN1P(C)C + fluoromethane, CF	exchange of groups with methane	0.222
COC(=O)CC(=O)C(O)c1ccc(C)cc1 + methane, C ⇌ COC(=O)CC(=O)CO + Cc1ccc(C)cc1	exchange of groups with methane	0.265
COC(=O)CC(=O)C(O)c1ccc(C)cc1 + methylamine, CN ⇌ CN=C(CC(=O)OC)C(O)c1ccc(C)cc1 + water, O	imine formation with methylamine	-0.158
COC(=O)CCCCCNC(C)=O + chlorine, ClCl ⇌ COC(=O)CCC(Cl)CCNC(C)=O + hydrogen chloride, Cl	chlorination of a saturated carbon	-1.297
COC(=O)CCCCCNC(C)=O + methane, C ⇌ ethane, CC + COC(=O)CCCCCNC=O	exchange of groups with methane	0.496
O=S(=O)(NC1CCN1)c1ncncn1 + chlorine, ClCl ⇌ O=S(=O)(NC1(Cl)CCN1)c1ncncn1 + hydrogen chloride, Cl	chlorination of a saturated carbon	-1.375
O=S(=O)(NC1CCN1)c1ncncn1 + chlorine, ClCl ⇌ O=S(=O)(NC1CCN1)c1ncnc(Cl)n1 + hydrogen chloride, Cl	chlorination of the aromatic ring	-1.302